Isomers, calculated (gas phase, 298.15 K, ±1.2 kJ/mol)

**C6H11NOS**

isomer: enthalpy above the lowest of these (kJ/mol)
C=C(C)CSCC(N)=O: 0
C=CCSCNC(C)=O: 31
O=C[C@@H]1CCC[C@@H](S)N1: 38

**C16H27N5O2S**

C[C@@]12[C@@H](O)CN(CS)[C@]1(NCCc1ccccn1)CCO[C@@H]2NN: 0
C[C@@]12[C@H](NN)OCC[C@]1(NCCc1ccccn1)N(CS)C[C@@H]2O: 7
C[C@@]12[C@H](NN)OCC[C@@]1(NCCc1ccccn1)N(CS)C[C@@H]2O: 13
C[C@@]12[C@H](O)CN(CS)[C@@]1(NCCc1ccccn1)CCO[C@H]2NN: 33

**C11H20O**

C1CCC[C@@H]2OCCC[C@H]2CC1: 0
C1CCC[C@@H]2OCCC[C@@H]2CC1: 10

**C6H6N6O2S**

OCCc1nnoc1/C=N/c1nnsn1: 0
OCCc1nnoc1/C=N\c1nnsn1: 18